Electron affinities of radicals (calculated, gas phase, 298.15 K, machine-learned potential, ±0.02 eV)

radical	anion	electron affinity (eV)
CS(=O)(=O)[CH]Cc1cccc(N)c1	CS(=O)(=O)[CH-]Cc1cccc(N)c1	2.063
CS(=O)(=O)CCc1cccc([NH])c1	CS(=O)(=O)CCc1cccc([NH-])c1	2.116
[CH2]S(=O)(=O)CCc1cccc(N)c1	[CH2-]S(=O)(=O)CCc1cccc(N)c1	2.239